# Vibrations (calculated, gas phase, harmonic)

## c1ccc(C[C@@H]2CN2c2cccs2)cc1, C13H13NS

Vibrational wavenumbers, cm⁻¹: 21, 32, 47, 79, 110, 156, 221, 305, 320, 337, 383, 411, 431, 505, 510, 551, 587, 616, 628, 690, 693, 712, 752, 759, 816, 824, 834, 858, 860, 888, 904, 928, 946, 963, 988, 1005, 1019, 1050, 1058, 1082, 1090, 1100, 1122, 1131, 1150, 1173, 1199, 1213, 1230, 1235, 1259, 1296, 1326, 1336, 1364, 1392, 1441, 1480, 1489, 1499, 1508, 1533, 1582, 1632, 1654, 3045, 3095, 3124, 3132, 3167, 3178, 3187, 3195, 3206, 3213, 3220, 3226, 3256
Zero-point energy: 142.3 kcal/mol
Entropy at 298.15 K (vibrations below 60 cm^-1 counted as 60): 474.8 J/(mol K)
Rotational constants (GHz): 0.960, 0.381, 0.300

## CS[C@@H]1C=C1C(C)C, C7H12S

Vibrational wavenumbers, cm⁻¹: 36, 46, 83, 166, 174, 191, 223, 255, 291, 341, 380, 479, 576, 676, 724, 739, 762, 880, 934, 957, 973, 977, 984, 1017, 1046, 1122, 1135, 1164, 1204, 1294, 1333, 1353, 1364, 1404, 1423, 1476, 1490, 1494, 1497, 1508, 1516, 1822, 3022, 3037, 3038, 3040, 3076, 3114, 3119, 3121, 3123, 3126, 3143, 3289
Zero-point energy: 106.9 kcal/mol
Entropy at 298.15 K (vibrations below 60 cm^-1 counted as 60): 420.2 J/(mol K)
Rotational constants (GHz): 3.780, 0.905, 0.782

## C=CC[C@@H](O)[C@@H](O)CCl, C6H11ClO2

Vibrational wavenumbers, cm⁻¹: 53, 83, 106, 126, 179, 201, 258, 287, 392, 402, 422, 455, 478, 508, 616, 666, 790, 832, 900, 940, 942, 971, 1024, 1045, 1088, 1090, 1122, 1160, 1210, 1234, 1253, 1283, 1291, 1323, 1335, 1374, 1405, 1428, 1448, 1464, 1483, 1499, 1696, 3000, 3039, 3046, 3093, 3106, 3138, 3145, 3177, 3236, 3803, 3804
Zero-point energy: 105.0 kcal/mol
Entropy at 298.15 K (vibrations below 60 cm^-1 counted as 60): 421.4 J/(mol K)
Rotational constants (GHz): 1.629, 0.907, 0.667

## C=CC[C@@H](O)[C@H](O)CCl, C6H11ClO2

Vibrational wavenumbers, cm⁻¹: 56, 62, 87, 124, 165, 210, 273, 281, 370, 388, 401, 430, 472, 511, 642, 679, 775, 843, 902, 940, 944, 973, 1023, 1040, 1074, 1088, 1112, 1170, 1200, 1230, 1244, 1280, 1288, 1323, 1349, 1372, 1403, 1425, 1445, 1459, 1484, 1492, 1694, 3041, 3047, 3054, 3100, 3101, 3137, 3148, 3173, 3238, 3795, 3801
Zero-point energy: 104.9 kcal/mol
Entropy at 298.15 K (vibrations below 60 cm^-1 counted as 60): 426.9 J/(mol K)
Rotational constants (GHz): 2.037, 0.739, 0.620

## C[C@@H]1CCCC[C@H]1C, C8H16

Vibrational wavenumbers, cm⁻¹: 114, 184, 211, 216, 321, 330, 342, 353, 416, 441, 496, 551, 761, 831, 844, 875, 897, 946, 968, 981, 987, 1026, 1076, 1080, 1100, 1136, 1146, 1198, 1206, 1250, 1284, 1285, 1325, 1338, 1339, 1376, 1380, 1389, 1397, 1398, 1409, 1414, 1485, 1489, 1493, 1502, 1503, 1506, 1507, 1519, 2979, 2990, 3006, 3008, 3017, 3021, 3027, 3028, 3061, 3061, 3072, 3077, 3097, 3097, 3114, 3124
Zero-point energy: 142.1 kcal/mol
Entropy at 298.15 K (vibrations below 60 cm^-1 counted as 60): 362.3 J/(mol K)
Rotational constants (GHz): 2.654, 1.917, 1.214

## CC(=O)C[SiH2]Cc1ccc(N)cc1, C10H15NOSi

Vibrational wavenumbers, cm⁻¹: 30, 46, 52, 70, 86, 130, 135, 171, 219, 263, 300, 350, 382, 400, 417, 446, 499, 518, 533, 578, 628, 644, 650, 664, 715, 736, 771, 787, 824, 833, 850, 853, 854, 908, 952, 958, 973, 982, 1029, 1035, 1080, 1128, 1135, 1148, 1158, 1194, 1203, 1244, 1267, 1302, 1334, 1362, 1394, 1447, 1450, 1472, 1474, 1487, 1557, 1632, 1656, 1674, 1751, 2218, 2243, 3040, 3041, 3054, 3094, 3111, 3119, 3162, 3165, 3167, 3179, 3185, 3562, 3663
Zero-point energy: 142.7 kcal/mol
Entropy at 298.15 K (vibrations below 60 cm^-1 counted as 60): 502.8 J/(mol K)
Rotational constants (GHz): 1.423, 0.356, 0.314